Relaxed molecules: computed positions (Å); atoms in no particular order

atom x y z
N1 0.78 -3.33 2.43
C2 0.73 0.36 0.25
C3 -0.36 -2.85 1.90
O4 -0.52 1.88 -3.45
H5 -1.24 -3.46 2.06
H6 -1.17 1.66 -4.13
O7 -2.59 2.08 -1.94
O8 -0.94 4.03 -2.33
H9 -1.41 -1.36 0.81
C10 -0.31 0.88 -0.40
O11 -0.19 2.10 -1.03
H12 2.81 -0.84 1.42
P13 -1.21 2.49 -2.17
H14 1.66 0.91 0.23
C15 -0.45 -1.67 1.19
C16 1.89 -1.39 1.54
C17 1.87 -2.59 2.24
H18 -1.30 0.44 -0.46
H19 2.79 -2.98 2.67
H20 -1.54 4.55 -1.79
C21 0.70 -0.90 0.99

Bonds of each atom but hydrogen, with their lengths:
N1: C3 1.35, C17 1.33
C2: C10 1.33, H14 1.08, C21 1.46
C3: N1 1.35, H5 1.08, C15 1.38
O4: H6 0.97, P13 1.58
O7: P13 1.46
O8: P13 1.57, H20 0.96
C10: C2 1.33, O11 1.38, H18 1.09
O11: C10 1.38, P13 1.58
P13: O4 1.58, O7 1.46, O8 1.57, O11 1.58
C15: C3 1.38, H9 1.08, C21 1.40
C16: H12 1.08, C17 1.39, C21 1.40
C17: N1 1.33, C16 1.39, H19 1.09
C21: C2 1.46, C15 1.40, C16 1.40

Double bonds: C2=C10, O7=P13
Aromatic bonds: N1:C3, N1:C17, C3:C15, C15:C21, C16:C17, C16:C21

SMILES: O=P(O)(O)O/C=C/c1ccncc1

Atoms in the order of the SMILES: O7, P13, O4, O8, O11, C10, C2, C21, C16, C17, N1, C3, C15

atom x y z
C1 -0.42 -1.30 1.46
H2 0.52 3.75 1.83
C3 -0.26 1.04 -0.03
C4 0.81 -2.40 -0.34
C5 -1.56 1.36 -0.39
C6 0.19 -1.24 0.27
H7 -0.88 -0.44 1.91
O8 0.30 -0.12 -0.51
H9 -0.45 -2.24 1.98
C10 1.43 -2.36 -1.52
C11 -1.37 3.42 0.86
H12 -2.12 0.68 -1.01
H13 -1.80 4.35 1.21
H14 1.51 1.61 1.03
O15 1.96 -4.61 -1.43
O16 2.60 -3.44 -3.14
H17 -3.12 2.82 -0.22
N18 2.04 -3.57 -2.06
H19 1.55 -1.51 -2.15
H20 0.77 -3.34 0.20
C21 0.49 1.89 0.77
C22 -0.06 3.08 1.22
C23 -2.11 2.56 0.06

Bonds of each atom but hydrogen, with their lengths:
C1: C6 1.34, H7 1.07, H9 1.07
C3: C5 1.39, O8 1.37, C21 1.39
C4: C6 1.45, C10 1.33, H20 1.08
C5: C3 1.39, H12 1.08, C23 1.39
C6: C1 1.34, C4 1.45, O8 1.37
O8: C3 1.37, C6 1.37
C10: C4 1.33, N18 1.46, H19 1.06
C11: H13 1.08, C22 1.40, C23 1.39
O15: N18 1.22
O16: N18 1.22
N18: C10 1.46, O15 1.22, O16 1.22
C21: C3 1.39, H14 1.09, C22 1.39
C22: H2 1.08, C11 1.40, C21 1.39
C23: C5 1.39, C11 1.39, H17 1.08

Double bonds: C1=C6, C4=C10, O15=N18
Aromatic bonds: C3:C5, C3:C21, C5:C23, C11:C22, C11:C23, C21:C22

SMILES: C=C(/C=C/[N+](=O)[O-])Oc1ccccc1

Atoms in the order of the SMILES: C1, C6, C4, C10, N18, O15, O16, O8, C3, C21, C22, C11, C23, C5

atom x y z
O1 3.07 -1.81 -2.04
H2 -2.41 1.10 -0.84
H3 -0.81 -1.63 -0.86
H4 1.54 0.87 0.64
C5 -2.41 1.00 0.25
H6 -0.70 1.26 3.06
H7 2.96 -1.72 -2.99
Si8 -0.83 0.19 0.83
C9 0.71 1.06 -1.35
C10 1.55 0.04 -2.00
F11 2.49 -1.03 -0.13
H12 1.51 0.04 -3.08
O13 0.05 1.79 -2.08
H14 0.43 2.23 0.37
H15 -1.64 -2.13 0.61
C16 -0.77 -1.58 0.23
H17 0.21 -0.25 3.03
H18 -2.51 2.00 0.67
C19 -0.71 0.23 2.69
H20 -1.55 -0.28 3.15
C21 2.33 -0.89 -1.43
H22 0.13 -2.09 0.57
C23 0.63 1.18 0.14
H24 -3.28 0.42 0.55

Bonds of each atom but hydrogen, with their lengths:
O1: H7 0.96, C21 1.33
C5: H2 1.09, Si8 1.87, H18 1.09, H24 1.09
Si8: C5 1.87, C16 1.87, C19 1.86, C23 1.89
C9: C10 1.47, O13 1.23, C23 1.50
C10: C9 1.47, H12 1.08, C21 1.34
F11: C21 1.32
O13: C9 1.23
C16: H3 1.09, Si8 1.87, H15 1.10, H22 1.09
C19: H6 1.09, Si8 1.86, H17 1.09, H20 1.09
C21: O1 1.33, C10 1.34, F11 1.32
C23: H4 1.08, Si8 1.89, C9 1.50, H14 1.09

Double bonds: C9=O13, C10=C21

SMILES: C[Si](C)(C)CC(=O)/C=C(/O)F

Atoms in the order of the SMILES: C19, Si8, C16, C5, C23, C9, O13, C10, C21, O1, F11

atom x y z
H1 0.61 3.46 -1.67
H2 1.81 -0.34 2.27
O3 -0.40 -2.23 -0.65
H4 -0.78 0.17 -1.44
H5 -2.17 1.24 -1.20
H6 -0.96 2.99 -2.35
C7 0.97 -0.72 0.61
O8 2.09 -0.79 1.46
H9 1.21 -0.17 -0.30
H10 0.44 1.91 -2.53
N11 1.11 -3.12 0.79
C12 -0.16 0.04 1.33
H13 -2.01 1.01 1.24
C14 -0.05 2.62 -1.86
C15 -1.22 0.92 -0.77
H16 -1.99 -0.61 0.50
O17 -0.35 2.02 -0.62
H18 0.88 -4.06 0.52
C19 -1.44 0.33 0.61
C20 0.49 -2.10 0.18
O21 0.04 0.37 2.47
H22 1.88 -2.92 1.40

Bonds of each atom but hydrogen, with their lengths:
O3: C20 1.22
C7: O8 1.41, H9 1.09, C12 1.54, C20 1.52
O8: H2 0.97, C7 1.41
N11: H18 1.00, C20 1.34, H22 1.00
C12: C7 1.54, C19 1.50, O21 1.20
C14: H1 1.09, H6 1.10, H10 1.09, O17 1.41
C15: H4 1.10, H5 1.09, O17 1.41, C19 1.52
O17: C14 1.41, C15 1.41
C19: C12 1.50, H13 1.09, C15 1.52, H16 1.09
C20: O3 1.22, C7 1.52, N11 1.34
O21: C12 1.20

Double bonds: O3=C20, C12=O21

SMILES: COCCC(=O)[C@@H](O)C(N)=O

Atoms in the order of the SMILES: C14, O17, C15, C19, C12, O21, C7, O8, C20, N11, O3